## Reaction enthalpies from bond strengths, computed (isolated molecules, 298.15 K, bond dissociation enthalpies in kJ/mol, ±2 kJ/mol)

CSc1cnccc1NC(C)=O + ammonia (N) -> methylamine (CN) + CSc1cnccc1NC=O
Broken: C-C in CSc1cnccc1NC(C)=O 372.2, N-H in ammonia (N) 448.6
Formed: C-N in methylamine (CN) 352.4, C-H in CSc1cnccc1NC=O 395.2
ΔH = 820.8 - 747.6 = 73.2 kJ/mol